Calculated bond dissociation enthalpy by substituent (isolated molecules, 298.15 K, ±0.02 eV)

substituent: molecule; product; bond dissociation enthalpy (eV)
- hydroxy: CB(C)CO; [CH3] + C[B]CO; 4.528
- acetoxy: CB(C)COC(C)=O; [CH3] + C[B]COC(C)=O; 4.543
- 4-aminophenyl: CB(C)Cc1ccc(N)cc1; [CH3] + C[B]Cc1ccc(N)cc1; 4.497
- methyl: CCB(C)C; C[B]CC + [CH3]; 4.482
- 4-fluorophenyl: CB(C)Cc1ccc(F)cc1; [CH3] + C[B]Cc1ccc(F)cc1; 4.510
- 4-methylphenyl: CB(C)Cc1ccc(C)cc1; [CH3] + C[B]Cc1ccc(C)cc1; 4.502
- cyano: CB(C)CC#N; [CH3] + C[B]CC#N; 4.570
- methylsulfonyl: CB(C)CS(C)(=O)=O; [CH3] + C[B]CS(C)(=O)=O; 4.494
- hydroxymethyl: CB(C)CCO; [CH3] + C[B]CCO; 4.468
- methoxy: COCB(C)C; C[B]COC + [CH3]; 4.532
- methylsulfinyl: CB(C)CS(C)=O; [CH3] + C[B]CS(C)=O; 4.481
- bromo: CB(C)CBr; [CH3] + C[B]CBr; 4.434
- phenyl: CB(C)Cc1ccccc1; [CH3] + C[B]Cc1ccccc1; 4.505
- formyl: CB(C)CC=O; [CH3] + C[B]CC=O; 4.503
- 2-oxopropyl: CB(C)CCC(C)=O; [CH3] + C[B]CCC(C)=O; 4.481
- methoxycarbonyl: COC(=O)CB(C)C; C[B]CC(=O)OC + [CH3]; 4.531
- vinyl: C=CCB(C)C; C=CC[B]C + [CH3]; 4.508
- fluoro: CB(C)CF; [CH3] + C[B]CF; 4.522
- isopropyl: CB(C)CC(C)C; [CH3] + C[B]CC(C)C; 4.459
- 4-methoxyphenyl: COc1ccc(CB(C)C)cc1; C[B]Cc1ccc(OC)cc1 + [CH3]; 4.501
- carboxy: CB(C)CC(=O)O; [CH3] + C[B]CC(=O)O; 4.533
- nitro: CB(C)C[N+](=O)[O-]; [CH3] + C[B]C[N+](=O)[O-]; 4.550
- dihydroxyboryl: CB(C)CB(O)O; [CH3] + C[B]CB(O)O; 4.463
- propynyl: CC#CCB(C)C; C[B]CC#CC + [CH3]; 4.531
- propargyl: C#CCCB(C)C; C#CCC[B]C + [CH3]; 4.507
- cyanomethyl: CB(C)CCC#N; [CH3] + C[B]CCC#N; 4.511
- benzyl: CB(C)CCc1ccccc1; [CH3] + C[B]CCc1ccccc1; 4.477
- acetamido: CB(C)CNC(C)=O; [CH3] + C[B]CNC(C)=O; 4.498
- trifluoromethoxy: CB(C)COC(F)(F)F; [CH3] + C[B]COC(F)(F)F; 4.557
- allyl: C=CCCB(C)C; C=CCC[B]C + [CH3]; 4.489
- dimethylphosphino: CB(C)CP(C)C; [CH3] + C[B]CP(C)C; 4.496
- aminomethyl: CB(C)CCN; [CH3] + C[B]CCN; 4.487
- 4-nitrophenyl: CB(C)Cc1ccc([N+](=O)[O-])cc1; [CH3] + C[B]Cc1ccc([N+](=O)[O-])cc1; 4.522
- oxiranyl: CB(C)CC1CO1; [CH3] + C[B]CC1CO1; 4.508
- trimethylsilyl: CB(C)C[Si](C)(C)C; [CH3] + C[B]C[Si](C)(C)C; 4.471
- 4-cyanophenyl: CB(C)Cc1ccc(C#N)cc1; [CH3] + C[B]Cc1ccc(C#N)cc1; 4.521
- 4-pyridyl: CB(C)Cc1ccncc1; [CH3] + C[B]Cc1ccncc1; 4.516
- tert-butyl: CB(C)CC(C)(C)C; [CH3] + C[B]CC(C)(C)C; 4.374
- ethyl: CCCB(C)C; C[B]CCC + [CH3]; 4.475
- difluoromethyl: CB(C)CC(F)F; [CH3] + C[B]CC(F)F; 4.520

- dimethylamino: CN(C)c1nc2ccc(C(C)(C)C)cc2[nH]1; CN(C)c1nc2c[c]c(C(C)(C)C)cc2[nH]1 + [H]; 4.837
- ethynyl: C#Cc1nc2ccc(C(C)(C)C)cc2[nH]1; C#Cc1nc2c[c]c(C(C)(C)C)cc2[nH]1 + [H]; 4.845
- hydroxy: CC(C)(C)c1ccc2nc(O)[nH]c2c1; CC(C)(C)c1[c]cc2nc(O)[nH]c2c1 + [H]; 4.842
- acetamido: CC(=O)Nc1nc2ccc(C(C)(C)C)cc2[nH]1; CC(=O)Nc1nc2c[c]c(C(C)(C)C)cc2[nH]1 + [H]; 4.840
- methylsulfonyl: CC(C)(C)c1ccc2nc(S(C)(=O)=O)[nH]c2c1; CC(C)(C)c1[c]cc2nc(S(C)(=O)=O)[nH]c2c1 + [H]; 4.849
- methyl: Cc1nc2ccc(C(C)(C)C)cc2[nH]1; Cc1nc2c[c]c(C(C)(C)C)cc2[nH]1 + [H]; 4.840
- trifluoromethyl: CC(C)(C)c1ccc2nc(C(F)(F)F)[nH]c2c1; CC(C)(C)c1[c]cc2nc(C(F)(F)F)[nH]c2c1 + [H]; 4.849
- methylthio: CSc1nc2ccc(C(C)(C)C)cc2[nH]1; CSc1nc2c[c]c(C(C)(C)C)cc2[nH]1 + [H]; 4.842
- isopropyl: CC(C)c1nc2ccc(C(C)(C)C)cc2[nH]1; CC(C)c1nc2c[c]c(C(C)(C)C)cc2[nH]1 + [H]; 4.838
- vinyl: C=Cc1nc2ccc(C(C)(C)C)cc2[nH]1; C=Cc1nc2c[c]c(C(C)(C)C)cc2[nH]1 + [H]; 4.843
- methoxy: COc1nc2ccc(C(C)(C)C)cc2[nH]1; COc1nc2c[c]c(C(C)(C)C)cc2[nH]1 + [H]; 4.842
- chloro: CC(C)(C)c1ccc2nc(Cl)[nH]c2c1; CC(C)(C)c1[c]cc2nc(Cl)[nH]c2c1 + [H]; 4.847
- acetyl: CC(=O)c1nc2ccc(C(C)(C)C)cc2[nH]1; CC(=O)c1nc2c[c]c(C(C)(C)C)cc2[nH]1 + [H]; 4.845
- nitro: CC(C)(C)c1ccc2nc([N+](=O)[O-])[nH]c2c1; CC(C)(C)c1[c]cc2nc([N+](=O)[O-])[nH]c2c1 + [H]; 4.853
- bromo: CC(C)(C)c1ccc2nc(Br)[nH]c2c1; CC(C)(C)c1[c]cc2nc(Br)[nH]c2c1 + [H]; 4.846
- methoxycarbonyl: COC(=O)c1nc2ccc(C(C)(C)C)cc2[nH]1; COC(=O)c1nc2c[c]c(C(C)(C)C)cc2[nH]1 + [H]; 4.844
- formyl: CC(C)(C)c1ccc2nc(C=O)[nH]c2c1; CC(C)(C)c1[c]cc2nc(C=O)[nH]c2c1 + [H]; 4.847
- tert-butyl: CC(C)(C)c1ccc2nc(C(C)(C)C)[nH]c2c1; CC(C)(C)c1[c]cc2nc(C(C)(C)C)[nH]c2c1 + [H]; 4.837
- aminomethyl: CC(C)(C)c1ccc2nc(CN)[nH]c2c1; CC(C)(C)c1[c]cc2nc(CN)[nH]c2c1 + [H]; 4.837
- amino: CC(C)(C)c1ccc2nc(N)[nH]c2c1; CC(C)(C)c1[c]cc2nc(N)[nH]c2c1 + [H]; 4.840
- hydroxymethyl: CC(C)(C)c1ccc2nc(CO)[nH]c2c1; CC(C)(C)c1[c]cc2nc(CO)[nH]c2c1 + [H]; 4.841
- cyclopropyl: CC(C)(C)c1ccc2nc(C3CC3)[nH]c2c1; CC(C)(C)c1[c]cc2nc(C3CC3)[nH]c2c1 + [H]; 4.839
- mercapto: CC(C)(C)c1ccc2nc(S)[nH]c2c1; CC(C)(C)c1[c]cc2nc(S)[nH]c2c1 + [H]; 4.843
- acetoxy: CC(=O)Oc1nc2ccc(C(C)(C)C)cc2[nH]1; CC(=O)Oc1nc2c[c]c(C(C)(C)C)cc2[nH]1 + [H]; 4.842
- cyano: CC(C)(C)c1ccc2nc(C#N)[nH]c2c1; CC(C)(C)c1[c]cc2nc(C#N)[nH]c2c1 + [H]; 4.853
- carboxy: CC(C)(C)c1ccc2nc(C(=O)O)[nH]c2c1; CC(C)(C)c1[c]cc2nc(C(=O)O)[nH]c2c1 + [H]; 4.850
- ethyl: CCc1nc2ccc(C(C)(C)C)cc2[nH]1; CCc1nc2c[c]c(C(C)(C)C)cc2[nH]1 + [H]; 4.840
- carbamoyl: CC(C)(C)c1ccc2nc(C(N)=O)[nH]c2c1; CC(C)(C)c1[c]cc2nc(C(N)=O)[nH]c2c1 + [H]; 4.844
- H: CC(C)(C)c1ccc2nc[nH]c2c1; CC(C)(C)c1[c]cc2nc[nH]c2c1 + [H]; 4.841
- fluoro: CC(C)(C)c1ccc2nc(F)[nH]c2c1; CC(C)(C)c1[c]cc2nc(F)[nH]c2c1 + [H]; 4.846

- dimethylamino: CC(=O)c1cscc1N(C)C; CC(=O)c1cs[c]c1N(C)C + [H]; 5.102
- acetoxy: CC(=O)Oc1cscc1C(C)=O; CC(=O)Oc1[c]scc1C(C)=O + [H]; 5.157
- acetyl: CC(=O)c1cscc1C(C)=O; CC(=O)c1[c]scc1C(C)=O + [H]; 5.064
- methylsulfonyl: CC(=O)c1cscc1S(C)(=O)=O; CC(=O)c1cs[c]c1S(C)(=O)=O + [H]; 5.212
- aminomethyl: CC(=O)c1cscc1CN; CC(=O)c1cs[c]c1CN + [H]; 5.114
- tert-butyl: CC(=O)c1cscc1C(C)(C)C; CC(=O)c1cs[c]c1C(C)(C)C + [H]; 5.046
- phenyl: CC(=O)c1cscc1-c1ccccc1; CC(=O)c1cs[c]c1-c1ccccc1 + [H]; 5.111
- formyl: CC(=O)c1cscc1C=O; CC(=O)c1cs[c]c1C=O + [H]; 5.189
- carbamoyl: CC(=O)c1cscc1C(N)=O; CC(=O)c1cs[c]c1C(N)=O + [H]; 5.197
- isopropyl: CC(=O)c1cscc1C(C)C; CC(=O)c1cs[c]c1C(C)C + [H]; 5.084
- mercapto: CC(=O)c1cscc1S; CC(=O)c1cs[c]c1S + [H]; 5.154
- amino: CC(=O)c1cscc1N; CC(=O)c1cs[c]c1N + [H]; 5.157
- trifluoromethyl: CC(=O)c1cscc1C(F)(F)F; CC(=O)c1cs[c]c1C(F)(F)F + [H]; 5.170
- hydroxy: CC(=O)c1cscc1O; CC(=O)c1cs[c]c1O + [H]; 5.207
- ethynyl: C#Cc1cscc1C(C)=O; C#Cc1[c]scc1C(C)=O + [H]; 5.145
- chloro: CC(=O)c1cscc1Cl; CC(=O)c1cs[c]c1Cl + [H]; 5.174
- methoxy: COc1cscc1C(C)=O; COc1[c]scc1C(C)=O + [H]; 5.125
- carboxy: CC(=O)c1cscc1C(=O)O; CC(=O)c1cs[c]c1C(=O)O + [H]; 5.209
- vinyl: C=Cc1cscc1C(C)=O; C=Cc1[c]scc1C(C)=O + [H]; 5.111
- hydroxymethyl: CC(=O)c1cscc1CO; CC(=O)c1cs[c]c1CO + [H]; 5.127
- cyclopropyl: CC(=O)c1cscc1C1CC1; CC(=O)c1cs[c]c1C1CC1 + [H]; 5.103
- methylthio: CSc1cscc1C(C)=O; CSc1[c]scc1C(C)=O + [H]; 5.144
- acetamido: CC(=O)Nc1cscc1C(C)=O; CC(=O)Nc1[c]scc1C(C)=O + [H]; 5.130
- benzyl: CC(=O)c1cscc1Cc1ccccc1; CC(=O)c1cs[c]c1Cc1ccccc1 + [H]; 5.132
- fluoro: CC(=O)c1cscc1F; CC(=O)c1cs[c]c1F + [H]; 5.207
- cyano: CC(=O)c1cscc1C#N; CC(=O)c1cs[c]c1C#N + [H]; 5.169
- H: CC(=O)c1ccsc1; CC(=O)c1c[c]sc1 + [H]; 5.108
- ethyl: CCc1cscc1C(C)=O; CCc1[c]scc1C(C)=O + [H]; 5.098
- methyl: CC(=O)c1cscc1C; CC(=O)c1cs[c]c1C + [H]; 5.113
- methoxycarbonyl: COC(=O)c1cscc1C(C)=O; COC(=O)c1[c]scc1C(C)=O + [H]; 5.131
- nitro: CC(=O)c1cscc1[N+](=O)[O-]; CC(=O)c1cs[c]c1[N+](=O)[O-] + [H]; 5.214
- bromo: CC(=O)c1cscc1Br; CC(=O)c1cs[c]c1Br + [H]; 5.159